## Proton affinities, calculated (gas phase, 298.15 K, from a machine-learned potential, ±2 kJ/mol)

### COc1cc(C(=O)O)on1

ion formed: atom; proton affinity (kJ/mol)
- COc1cc(C(=O)O)o[nH+]1: N; 854.3
- COc1cc(C(O)=[OH+])on1: O; 798.1
- COc1cc(C(=O)[OH2+])on1: O; 710.7
- C[OH+]c1cc(C(=O)O)on1: O; 707.8

### CSCC(=O)N(C)CF

- CSCC(=[OH+])N(C)CF: O; 893.5